**Computed reaction thermochemistry (isolated molecules, 298.15 K, ±0.5 to 1 kcal/mol)**

reaction                                                                                         type                                                 heat of reaction (kcal/mol)  Gibbs energy of reaction (kcal/mol)
CCC1CCCC(Cl)C1 + C ⇌ CC + CC1CCCC(Cl)C1                                                          exchange of groups with methane                      2.1                          1.4
CCC1CCCC(Cl)C1 + ClCl ⇌ CCC1CCC(Cl)C(Cl)C1 + Cl                                                  chlorination of a saturated carbon                   -29.7                        -28.9
CCC1CCCC(Cl)C1 + O ⇌ CCC1CCCC(O)C1 + Cl                                                          exchange of chlorine for hydroxyl                    6.0                          6.5
CCC1CCCC(Cl)C1 ⇌ CCC1CC=CCC1 + Cl                                                                loss of hydrogen chloride                            16.5                         5.6
C1CCC2NC2NC1 + ClCl ⇌ ClC1CCCC2NC2N1 + Cl                                                        chlorination of a saturated carbon                   -31.8                        -31.3
C1CCC2NC2NC1 + ClCl ⇌ ClC1CCCNC2NC12 + Cl                                                        chlorination of a saturated carbon                   -31.2                        -30.7
CC(=O)NCN(C)C(=O)CN(C)C + O ⇌ CN(C)CC(=O)O + CNCNC(C)=O                                          hydrolysis of the C(=O)-N bond                       8.2                          6.8
CC(=O)NCN(C)C(=O)CN(C)C + C ⇌ CC(=O)NCN(C)C(C)=O + CN(C)C                                        exchange of groups with methane                      3.2                          1.3
CC(=O)NCN(C)C(=O)CN(C)C + ClCl ⇌ CC(=O)NC(Cl)N(C)C(=O)CN(C)C + Cl                                chlorination of a saturated carbon                   -28.4                        -27.3
CC(=O)NCN(C)C(=O)CN(C)C + O ⇌ CC(=O)O + CN(C)CC(=O)N(C)CN                                        hydrolysis of the C(=O)-N bond                       7.1                          5.7
C=CCCC(=N)O + O ⇌ N=C(O)CCCCO                                                                    addition of water to the C=C bond                    -8.5                         2.9
C=CCCC(=N)O + O ⇌ CC(O)CCC(=N)O                                                                  addition of water to the C=C bond                    -13.4                        -1.4
C=CCCC(=N)O + ClCl ⇌ C=CCC(Cl)C(=N)O + Cl                                                        chlorination of a saturated carbon                   -28.7                        -27.9
C=CCCC(=N)O + Br ⇌ N=C(O)CCCCBr                                                                  addition of hydrogen bromide to the C=C bond         -17.4                        -6.5
CC(C)(C)C=CCBr + C=CC=C ⇌ CC(C)(C)C1CC=CCC1CBr                                                   Diels-Alder reaction with 1,3-butadiene              -34.0                        -17.8
CC(C)(C)C=CCBr + N ⇌ CC(C)(C)C=CCN + Br                                                          exchange of bromine for amino                        6.0                          6.5
CC(C)(C)C=CCBr + Br ⇌ CC(C)(C)CC(Br)CBr                                                          addition of hydrogen bromide to the C=C bond         -15.3                        -4.0
CC(C)(C)C=CCBr + Cl ⇌ CC(C)(C)CC(Cl)CBr                                                          addition of hydrogen chloride to the C=C bond        -13.3                        -2.0
CC#CCC(=O)Br + C ⇌ C#CCC(=O)Br + CC                                                              exchange of groups with methane                      7.8                          7.9
CC#CCC(=O)Br + Cl ⇌ CC#CCC(=O)Cl + Br                                                            exchange of bromine for chlorine                     1.0                          1.0
CC#CCC(=O)Br + C ⇌ CC#CCC + O=CBr                                                                exchange of groups with methane                      8.9                          7.0
CC#CCC(=O)Br + [H][H] ⇌ CC=CCC(=O)Br                                                             hydrogenation of the C#C bond to C=C                 -40.7                        -31.1
COC(=O)c1cccc(C(=O)NCC(N)=O)c1 + O ⇌ COC(=O)c1cccc(C(=O)O)c1 + NCC(N)=O                          hydrolysis of the C(=O)-N bond                       5.7                          3.3
COC(=O)c1cccc(C(=O)NCC(N)=O)c1 + ClCl ⇌ COC(=O)c1cccc(C(=O)NCC(N)=O)c1Cl + Cl                    chlorination of the aromatic ring                    -20.6                        -19.7
COC(=O)c1cccc(C(=O)NCC(N)=O)c1 + O ⇌ CO + NC(=O)CNC(=O)c1cccc(C(=O)O)c1                          hydrolysis of the C(=O)-O bond                       5.2                          3.9
COC(=O)c1cccc(C(=O)NCC(N)=O)c1 + O[N+](=O)[O-] ⇌ COC(=O)c1cc(C(=O)NCC(N)=O)ccc1[N+](=O)[O-] + O  nitration of the aromatic ring with nitric acid      -22.0                        -20.5
C#CCOC(=O)NCOC + ClCl ⇌ C#CCOC(=O)NC(Cl)OC + Cl                                                  chlorination of a saturated carbon                   -31.4                        -30.8
C#CCOC(=O)NCOC + ClCl ⇌ C#CCOC(=O)NCOCCl + Cl                                                    chlorination of a saturated carbon                   -31.4                        -30.3
C#CCOC(=O)NCOC + O ⇌ C#CCO + COCNC(=O)O                                                          hydrolysis of the C(=O)-O bond                       2.5                          1.1
C#CCOC(=O)NCOC + C ⇌ C#CC + COCNC(=O)OC                                                          exchange of groups with methane                      0.2                          -1.2
CSC(=O)C[SiH3] + ClCl ⇌ CSC(=O)C([SiH3])Cl + Cl                                                  chlorination of a saturated carbon                   -24.2                        -23.1
CSC(=O)C[SiH3] + C ⇌ CSC(C)=O + C[SiH3]                                                          exchange of groups with methane                      1.6                          0.1
CSC(=O)C[SiH3] + OO ⇌ CS(=O)C(=O)C[SiH3] + O                                                     oxidation of the sulfur atom with hydrogen peroxide  -42.2                        -40.6
CSC(=O)C[SiH3] + C ⇌ CC[SiH3] + CSC=O                                                            exchange of groups with methane                      12.0                         10.2
COC(=O)c1ccc2ccccc2c1 + C ⇌ COC=O + Cc1ccc2ccccc2c1                                              exchange of groups with methane                      9.8                          7.2
COC(=O)c1ccc2ccccc2c1 + ClCl ⇌ COC(=O)c1cc2ccccc2cc1Cl + Cl                                      chlorination of the aromatic ring                    -23.7                        -23.2
COC(=O)c1ccc2ccccc2c1 + ClCl ⇌ O=C(OCCl)c1ccc2ccccc2c1 + Cl                                      chlorination of a saturated carbon                   -26.9                        -26.5
COC(=O)c1ccc2ccccc2c1 + O[N+](=O)[O-] ⇌ COC(=O)c1cc([N+](=O)[O-])c2ccccc2c1 + O                  nitration of the aromatic ring with nitric acid      -26.1                        -24.7
C#CCC=CCO + Br ⇌ C#CCC(Br)CCO                                                                    addition of hydrogen bromide to the C=C bond         -18.5                        -7.5
C#CCC=CCO + Br ⇌ C#CCCC(Br)CO                                                                    addition of hydrogen bromide to the C=C bond         -19.0                        -7.9
C#CCC=CCO + [H][H] ⇌ C=CCC=CCO                                                                   hydrogenation of the C#C bond to C=C                 -40.4                        -31.7
C#CCC=CCO + Cl ⇌ C#CCCC(Cl)CO                                                                    addition of hydrogen chloride to the C=C bond        -18.1                        -6.7
COCc1cccc(P(=O)(O)O)c1 + ClCl ⇌ COCc1cccc(P(=O)(O)O)c1Cl + Cl                                    chlorination of the aromatic ring                    -28.3                        -27.7
COCc1cccc(P(=O)(O)O)c1 + O[N+](=O)[O-] ⇌ COCc1ccc([N+](=O)[O-])c(P(=O)(O)O)c1 + O                nitration of the aromatic ring with nitric acid      -28.3                        -26.2
COCc1cccc(P(=O)(O)O)c1 + C ⇌ COC + Cc1cccc(P(=O)(O)O)c1                                          exchange of groups with methane                      4.3                          1.8
COCc1cccc(P(=O)(O)O)c1 + ClCl ⇌ O=P(O)(O)c1cccc(COCCl)c1 + Cl                                    chlorination of a saturated carbon                   -32.6                        -31.4